Relaxed molecules: calculated positions (nm); atoms in the order of the SMILES, hydrogens last

N#C[C@H](CC=O)CC1CCC1

atom x y z
N1 -0.2336 0.1786 0.1864
C2 -0.1959 0.1051 0.1053
C3 -0.1482 0.0096 0.0047
C4 -0.2562 -0.0948 -0.0225
C5 -0.2328 -0.1710 -0.1501
O6 -0.1458 -0.1449 -0.2296
C7 -0.0162 -0.0540 0.0501
C8 0.0959 0.0466 0.0627
C9 0.1467 0.1161 -0.0660
C10 0.2900 0.1049 -0.0096
C11 0.2393 -0.0063 0.0848
H12 -0.1300 0.0652 -0.0875
H13 -0.3552 -0.0488 -0.0309
H14 -0.2635 -0.1662 0.0600
H15 -0.3030 -0.2540 -0.1691
H16 0.0113 -0.1291 -0.0241
H17 -0.0323 -0.1053 0.1453
H18 0.0717 0.1215 0.1383
H19 0.1085 0.2154 -0.0890
H20 0.1328 0.0513 -0.1526
H21 0.3699 0.0800 -0.0788
H22 0.3178 0.1942 0.0461
H23 0.2511 -0.1048 0.0395
H24 0.2775 -0.0091 0.1866

Bonds of each atom but hydrogen, with their lengths:
N1: C2 0.1158
C2: N1 0.1158, C3 0.1467
C3: C2 0.1467, C4 0.1527, C7 0.1534, H12 0.1092
C4: C3 0.1527, C5 0.1505, H13 0.1095, H14 0.1094
C5: C4 0.1505, O6 0.1207, H15 0.1104
O6: C5 0.1207
C7: C3 0.1534, C8 0.1511, H16 0.1091, H17 0.1093
C8: C7 0.1511, C9 0.1548, C11 0.1544, H18 0.1091
C9: C8 0.1548, C10 0.1544, H19 0.1089, H20 0.1090
C10: C9 0.1544, C11 0.1544, H21 0.1086, H22 0.1089
C11: C8 0.1544, C10 0.1544, H23 0.1091, H24 0.1088

Double bond: C5=O6
Triple bond: N1#C2

C3 [C@H]: H12, C4, C7 anticlockwise seen from C2

C#C[C@H]1C[C@H]1/C=C\C1CC1

atom x y z
C1 -0.1261 0.0612 -0.3817
C2 -0.0825 0.1214 -0.2866
C3 -0.0308 0.1927 -0.1730
C4 -0.1246 0.2367 -0.0636
C5 -0.0271 0.1256 -0.0359
C6 -0.0766 -0.0123 -0.0213
C7 -0.0242 -0.1066 0.0577
C8 0.0931 -0.0939 0.1459
C9 0.1848 -0.2130 0.1604
C10 0.0956 -0.1738 0.2740
H11 -0.1642 0.0085 -0.4655
H12 0.0522 0.2584 -0.1947
H13 -0.2282 0.2088 -0.0752
H14 -0.1068 0.3330 -0.0184
H15 0.0590 0.1525 0.0234
H16 -0.1628 -0.0380 -0.0817
H17 -0.0716 -0.2043 0.0579
H18 0.1409 0.0028 0.1499
H19 0.2906 -0.1940 0.1695
H20 0.1590 -0.3015 0.1040
H21 0.1407 -0.1282 0.3607
H22 0.0096 -0.2359 0.2944

Bonds of each atom but hydrogen, with their lengths:
C1: C2 0.1207, H11 0.1061
C2: C1 0.1207, C3 0.1437
C3: C2 0.1437, C4 0.1507, C5 0.1527, H12 0.1081
C4: C3 0.1507, C5 0.1504, H13 0.1079, H14 0.1079
C5: C3 0.1527, C4 0.1504, C6 0.1472, H15 0.1080
C6: C5 0.1472, C7 0.1337, H16 0.1083
C7: C6 0.1337, C8 0.1473, H17 0.1086
C8: C7 0.1473, C9 0.1510, C10 0.1510, H18 0.1079
C9: C8 0.1510, C10 0.1497, H19 0.1079, H20 0.1081
C10: C8 0.1510, C9 0.1497, H21 0.1078, H22 0.1080

Double bond: C6=C7
Triple bond: C1#C2

C6=C7 Z: C5 and C8 on the same side

C=CC(=O)CCCO

atom x y z
C1 -0.0081 0.2172 -0.1586
C2 -0.0587 0.0955 -0.1800
C3 -0.0909 -0.0018 -0.0734
O4 -0.1308 -0.1130 -0.1047
C5 -0.0694 0.0325 0.0719
C6 0.0701 -0.0106 0.1197
C7 0.1022 -0.1556 0.0849
O8 -0.0003 -0.2449 0.1242
H9 0.0152 0.2829 -0.2411
H10 0.0117 0.2542 -0.0591
H11 -0.0774 0.0594 -0.2803
H12 -0.0839 0.1387 0.0903
H13 -0.1445 -0.0223 0.1284
H14 0.1470 0.0537 0.0761
H15 0.0737 0.0024 0.2278
H16 0.1924 -0.1864 0.1374
H17 0.1219 -0.1651 -0.0223
H18 -0.0704 -0.2367 0.0585

Bonds of each atom but hydrogen, with their lengths:
C1: C2 0.1335, H9 0.1080, H10 0.1080
C2: C1 0.1335, C3 0.1479, H11 0.1082
C3: C2 0.1479, O4 0.1222, C5 0.1508
O4: C3 0.1222
C5: C3 0.1508, C6 0.1536, H12 0.1088, H13 0.1088
C6: C5 0.1536, C7 0.1525, H14 0.1093, H15 0.1089
C7: C6 0.1525, O8 0.1415, H16 0.1088, H17 0.1094
O8: C7 0.1415, H18 0.0964

Double bonds: C1=C2, C3=O4

C=C(C)COC(=O)OCCC

atom x y z
C1 -0.1954 0.1278 -0.3479
C2 -0.1306 0.0270 -0.2894
C3 -0.0243 -0.0532 -0.3578
C4 -0.1660 -0.0141 -0.1500
O5 -0.0461 -0.0060 -0.0704
C6 -0.0626 -0.0460 0.0558
O7 -0.1652 -0.0858 0.1042
O8 0.0541 -0.0338 0.1186
C9 0.0507 -0.0712 0.2576
C10 0.1880 -0.0446 0.3144
C11 0.2259 0.1026 0.3103
H12 -0.1743 0.1560 -0.4500
H13 -0.2712 0.1840 -0.2952
H14 -0.0527 -0.1585 -0.3623
H15 0.0694 -0.0476 -0.3025
H16 -0.0075 -0.0174 -0.4590
H17 -0.2421 0.0506 -0.1070
H18 -0.2021 -0.1169 -0.1471
H19 -0.0259 -0.0120 0.3077
H20 0.0228 -0.1763 0.2648
H21 0.1881 -0.0808 0.4174
H22 0.2610 -0.1043 0.2596
H23 0.3241 0.1190 0.3542
H24 0.2278 0.1392 0.2079
H25 0.1538 0.1625 0.3661

Bonds of each atom but hydrogen, with their lengths:
C1: C2 0.1333, H12 0.1080, H13 0.1081
C2: C1 0.1333, C3 0.1497, C4 0.1496
C3: C2 0.1497, H14 0.1092, H15 0.1089, H16 0.1087
C4: C2 0.1496, O5 0.1441, H17 0.1087, H18 0.1090
O5: C4 0.1441, C6 0.1334
C6: O5 0.1334, O7 0.1202, O8 0.1331
O7: C6 0.1202
O8: C6 0.1331, C9 0.1440
C9: O8 0.1440, C10 0.1509, H19 0.1090, H20 0.1090
C10: C9 0.1509, C11 0.1521, H21 0.1092, H22 0.1091
C11: C10 0.1521, H23 0.1088, H24 0.1088, H25 0.1091

Double bonds: C1=C2, C6=O7